Relaxed molecules, computed positions (Å). Atoms in no particular order

Positions:
H1 2.28 -3.25 -0.48
H2 0.01 1.98 1.80
C3 -2.42 -1.06 1.50
H4 4.30 -1.94 -0.49
C5 -0.62 0.39 0.51
C6 0.25 -1.26 -2.48
C7 -1.27 -0.40 1.61
H8 1.42 0.03 1.11
H9 -0.35 2.54 -1.18
H10 1.19 2.47 -0.30
C11 -0.07 -2.03 -1.28
H12 -0.74 -0.42 2.56
H13 0.05 -3.09 -1.49
H14 -1.11 -1.87 -1.01
H15 0.75 -0.02 -4.31
H16 3.35 -0.40 -0.14
H17 0.05 3.77 0.02
H18 -2.56 2.35 0.20
H19 -1.92 3.50 1.38
H20 0.41 -2.20 0.78
H21 -1.22 0.30 -0.39
H22 -2.84 -1.61 2.33
H23 -2.98 -1.06 0.58
H24 1.23 0.37 -0.61
C25 2.22 -2.18 -0.30
C26 0.83 -1.66 -0.08
C27 0.79 -0.17 0.23
C28 -1.97 2.44 1.11
C29 0.52 -0.59 -3.45
H30 -2.49 1.91 1.90
C31 3.35 -1.46 -0.31
C32 -0.57 1.89 0.87
C33 0.13 2.71 -0.21

SMILES: C#CC[C@@H](C=C)C[C@@H](C=C)C(C)C

Positions:
H1 1.23 2.70 2.49
H2 -0.34 -3.99 -0.99
C3 -0.57 -0.80 -1.64
H4 -1.04 -0.86 -2.61
H5 -0.88 -3.26 -2.37
C6 0.64 -0.63 0.85
C7 -0.16 0.43 -1.15
H8 -1.05 2.66 0.37
H9 -0.31 1.32 -1.74
H10 -0.21 1.57 2.41
C11 -0.03 2.87 0.65
H12 1.12 -0.57 1.81
C13 0.44 0.53 0.10
N14 0.93 1.78 0.57
C15 0.23 -1.86 0.35
C16 -0.37 -1.97 -0.90
H17 0.39 -2.76 0.95
H18 0.35 3.84 0.36
N19 -0.84 -3.21 -1.37
C20 0.48 2.22 1.88

SMILES: Nc1ccc(N2CC2)cc1

Positions:
H1 3.22 0.64 0.56
H2 -1.85 0.07 -0.13
O3 1.51 -0.40 1.01
H4 3.17 -0.12 2.17
C5 -0.79 0.18 -0.37
Br6 1.18 2.08 -1.32
H7 -2.39 1.21 -2.29
H8 -1.52 -0.74 -3.35
H9 -0.48 -1.09 3.76
C10 -0.78 -0.17 -2.79
C11 -0.69 1.53 -1.07
C12 -1.30 1.23 -2.43
C13 -0.41 -0.85 -1.45
H14 -0.94 -1.79 -1.29
H15 2.23 1.36 1.86
O16 -0.17 1.19 2.12
H17 0.11 -0.09 -3.42
H18 -0.93 -2.70 3.17
H19 0.65 -1.06 -1.40
C20 -0.30 -1.84 2.99
P21 0.00 0.03 1.23
H22 0.75 -2.13 3.00
H23 -1.14 2.34 -0.52
O24 -0.67 -1.32 1.71
H25 -1.07 1.99 -3.17
C26 2.60 0.43 1.43

SMILES: COP(=O)(OC)[C@@H]1CCC[C@@H]1Br

Positions:
H1 -1.19 -4.47 1.25
H2 0.54 -4.50 1.61
Si3 0.22 1.64 -0.56
H4 1.65 2.54 -2.35
H5 -0.60 -4.05 2.88
H6 0.01 2.75 1.65
H7 0.18 -0.16 1.15
H8 1.69 2.32 1.31
H9 -1.30 3.22 -1.69
C10 -0.24 -2.53 1.45
H11 0.96 3.72 0.53
C12 1.51 1.56 -1.88
H13 -1.76 1.54 -2.01
H14 -0.77 -3.00 -0.47
N15 0.01 0.05 0.17
O16 -0.63 -1.01 -1.75
H17 2.47 1.25 -1.47
C18 0.77 2.70 0.87
H19 -2.17 2.29 -0.47
H20 1.22 0.85 -2.65
C21 -1.41 2.23 -1.24
N22 -0.49 -2.25 0.13
O23 0.09 -1.69 2.27
C24 -0.40 -3.98 1.82
C25 -0.37 -1.02 -0.56

SMILES: CC(=O)NC(=O)N[Si](C)(C)C

Positions:
C1 -0.84 0.12 0.19
H2 1.08 0.15 -1.88
H3 -0.79 -1.81 2.89
C4 -0.01 -2.03 1.13
S5 -0.56 1.92 -1.87
H6 0.88 -2.55 0.78
H7 -1.70 -0.40 -0.23
C8 1.07 1.21 -2.12
H9 -1.67 2.09 0.18
C10 0.08 -0.57 0.86
H11 1.82 1.73 -1.52
H12 0.07 2.04 0.45
O13 -0.06 -2.31 2.53
H14 1.31 1.33 -3.18
C15 -0.75 1.58 -0.10
H16 -0.88 -2.45 0.62
H17 0.94 -0.05 1.28

SMILES: CSC/C=C/CO

Positions:
H1 0.88 -2.03 3.28
C2 -0.03 -0.42 -1.96
H3 -0.52 -2.30 2.24
H4 -1.10 -0.54 0.50
H5 1.16 1.48 2.22
H6 1.04 1.56 0.05
C7 -0.05 -0.25 0.45
H8 1.55 0.22 3.51
C9 -1.65 1.51 -1.93
C10 0.03 1.18 -0.08
H11 1.10 -2.58 1.62
H12 0.61 -0.52 -2.83
C13 -0.26 1.07 -1.59
C14 0.51 -1.93 2.26
F15 -2.59 0.82 -1.25
F16 -1.92 1.35 -3.23
F17 -1.85 2.81 -1.65
C18 0.58 -1.05 -0.70
C19 1.12 0.45 2.54
H20 1.66 -0.90 -0.68
H21 -0.98 -0.89 -2.18
H22 0.38 -2.12 -0.64
H23 0.39 1.73 -2.16
C24 0.57 -0.51 1.79
H25 -0.65 1.87 0.43

SMILES: C=C(C)[C@@H]1CC[C@@H](C(F)(F)F)C1

Positions:
C1 -0.33 0.53 1.00
H2 1.83 2.92 -0.41
C3 -1.01 1.42 2.02
O4 -0.12 2.33 2.65
C5 0.26 1.35 -0.12
H6 2.20 1.72 0.91
H7 0.36 2.78 1.95
O8 0.24 -2.28 0.06
H9 -1.80 -1.01 1.32
H10 0.48 -0.01 1.50
H11 -2.15 0.02 -0.06
H12 -1.83 1.96 1.54
H13 1.40 1.02 -2.00
H14 -0.46 1.95 -0.66
H15 -1.66 -1.32 -2.41
C16 -1.34 -0.50 0.47
H17 1.77 -0.17 -0.67
C18 0.68 -3.08 -0.95
C19 -0.75 -1.49 -0.45
C20 -0.95 -1.79 -1.76
C21 1.39 0.80 -0.94
H22 1.47 -3.76 -0.70
C23 1.64 1.94 0.01
C24 -0.01 -2.83 -2.09
H25 0.12 -3.32 -3.03
H26 -1.44 0.82 2.82

SMILES: OC[C@@H](Cc1ccco1)C1CC1

Positions:
H1 -1.88 0.17 -1.97
C2 1.49 0.09 0.50
H3 3.11 1.39 3.31
H4 0.41 -1.72 -1.31
H5 1.94 -0.91 0.55
H6 -4.01 -0.78 -1.50
H7 -0.38 0.97 -0.09
H8 -0.55 -0.58 0.70
H9 -4.03 -2.39 -0.75
H10 1.01 0.24 2.64
C11 -0.01 -0.71 -1.37
H12 2.09 0.66 -0.20
H13 3.64 1.46 1.57
C14 0.06 -0.03 -0.02
H15 1.59 2.79 1.00
O16 -2.18 -1.64 -1.03
H17 0.59 -0.16 -2.10
C18 -3.51 -1.76 -1.46
C19 -1.42 -0.82 -1.90
C20 1.56 0.75 1.85
H21 -3.57 -2.21 -2.46
C22 2.82 1.45 2.28
H23 1.06 2.73 2.74
C24 1.59 2.25 1.93
H25 -1.43 -1.26 -2.91

SMILES: COCCCCC1CC1